Isomers (calculated, gas phase, 298.15 K)

C7H13NO4 (±2 kJ/mol):

isomer: enthalpy above the lowest of these (kJ/mol)
CC(=O)NC[C@@H](O)COC(C)=O: 0.0
CN(CCC(=O)O)C(=O)CCO: 8.1
COC(C[C@@H]1CO1)(OC)C(N)=O: 217.1

C7H13N (±1.5 kJ/mol):

C/C(=C\N)C1CCC1: 0.0
C=CC[C@@H](N)C1CC1: 28.7
C=C[C@@H](N)CC1CC1: 30.7

C13H19N5O2Si (±4 kJ/mol):

Cc1ccc([Si](C)(C)C)cc1NC(=O)N(C)c1nnon1: 0.0
Cn1nc([Si](C)(C)C)c2c1CCC[C@@H]2C(=O)c1nnno1: 65.6

C13H18ClN3O2 (±3 kJ/mol):

CNc1ccc(NC(=O)N[C@@H]2C[C@H]2OC)c(C)c1Cl: 0.0
CCO[C@@](O)(Cc1cnccc1Cl)[C@@H]1N[C@H]2C[C@H]2N1: 78.7
COc1ccc(/N=N/[C@@H]2CCCCNC2)c(O)c1Cl: 105.4
CC(=O)[C@@H](Oc1nnc(C(C)(C)C)c(Cl)n1)C1CC1: 120.0

C10H8N2O2S (±3 kJ/mol):

N#Cc1ccc(/C=N/OC(=O)CS)cc1: 0.0
C#Cc1cccc(S(=O)(=O)NCC#N)c1: 72.2
C#CCNS(=O)(=O)c1cccc(C#N)c1: 80.1
O=[N+]([O-])c1ccc(-c2ccc(S)[nH]2)cc1: 88.9
N#CCCC(=S)c1ccc([N+](=O)[O-])cc1: 157.3
C=C[C@@H](SC#N)c1ccc([N+](=O)[O-])cc1: 197.3

C8H13NO (±0.8 kJ/mol):

C1N[C@@H]2CC[C@H]3CC[C@]32O1: 0.0
C1N[C@@H]2CC[C@@H]3CC[C@@]32O1: 64.3
C1N[C@@H]2CC[C@@H]3CC[C@]32O1: 85.9
C1N[C@@H]2CC[C@H]3CC[C@@]32O1: 317.4